Bond dissociation enthalpy by substituent (calculated, gas phase, 298.15 K, ±0.5 kcal/mol)

substituent,molecule,product,bond dissociation enthalpy (kcal/mol)
aminomethyl,NCc1cccnc1Cl,NCc1c[c]cnc1Cl + [H],113.9
hydroxy,Oc1cccnc1Cl,Oc1c[c]cnc1Cl + [H],113.9
methyl,Cc1cccnc1Cl,Cc1c[c]cnc1Cl + [H],113.9
vinyl,C=Cc1cccnc1Cl,C=Cc1c[c]cnc1Cl + [H],114.0
H,Clc1ccccn1,Clc1cc[c]cn1 + [H],114.3
4-cyanophenyl,N#Cc1ccc(-c2cccnc2Cl)cc1,N#Cc1ccc(-c2c[c]cnc2Cl)cc1 + [H],114.3
carbamoyl,NC(=O)c1cccnc1Cl,NC(=O)c1c[c]cnc1Cl + [H],114.4
carboxy,O=C(O)c1cccnc1Cl,O=C(O)c1c[c]cnc1Cl + [H],114.5